## Computed conformers of CCO[C@@H]1CC[C@@H](C(F)F)CC1 (isolated molecules, atoms numbered as in the SMILES, hydrogens last, ±0.4 kJ/mol)

conformer: shape, energy above the lowest (kJ/mol)
1: C1-C2-O3-C4 -177°; C2-O3-C4-C5 -76°; C6-C7-C8-F9 -60°; O3 on C4 equatorial; C8 on C7 equatorial, 0.00
2: C1-C2-O3-C4 -173°; C2-O3-C4-C5 -73°; C6-C7-C8-F9 59°; O3 on C4 equatorial; C8 on C7 equatorial, 0.65
3: C1-C2-O3-C4 85°; C2-O3-C4-C5 -154°; C6-C7-C8-F9 -177°; O3 on C4 equatorial; C8 on C7 equatorial, 4.81
4: C1-C2-O3-C4 173°; C2-O3-C4-C5 56°; C6-C7-C8-F9 59°; O3 on C4 equatorial; C8 on C7 equatorial, 10.13